Computed tautomers (gas phase, 298.15 K, ±3 kJ/mol)

tautomer A	tautomer B	ΔH (A to B) (kJ/mol)	ΔG (A to B) (kJ/mol)	B at equilibrium (%)
C=CCc1cc(-c2ccc(OC)cc2)[nH]n1	C=CCc1cc(-c2ccc(OC)cc2)n[nH]1	-2.3	-1.5	64
C=CCc1cc(-c2ccc([N+](=O)[O-])cc2)n[nH]1	C=CCc1cc(-c2ccc([N+](=O)[O-])cc2)[nH]n1	8.7	7.8	4
C=CCc1cc(-c2cccs2)n[nH]1	C=CCc1cc(-c2cccs2)[nH]n1	4.6	3.4	20